**Geometry and vibrations of NC(=O)c1nccc(C2CCC2)n1, C9H11N3O (calculated, gas phase, Å, at the energy minimum)**

24
NC(=O)c1nccc(C2CCC2)n1
N -3.62 2.22 0.06
C -2.28 2.09 0.16
O -1.52 3.01 0.39
C -1.79 0.67 -0.03
N -2.73 -0.26 -0.27
C -2.27 -1.50 -0.44
C -0.93 -1.81 -0.38
C -0.04 -0.77 -0.13
C 1.44 -0.97 -0.04
C 2.17 -0.41 1.20
C 3.34 -0.01 0.28
C 2.35 -0.07 -0.91
N -0.48 0.48 0.04
H -4.03 3.13 0.17
H -4.19 1.41 -0.13
H -3.02 -2.27 -0.63
H -0.58 -2.83 -0.52
H 1.68 -2.03 -0.18
H 1.64 0.47 1.57
H 2.37 -1.09 2.02
H 3.84 0.94 0.47
H 4.08 -0.80 0.21
H 1.87 0.89 -1.06
H 2.70 -0.48 -1.85

Frequencies (harmonic, cm-1): 32, 46, 88, 108, 151, 179, 259, 266, 308, 365, 386, 420, 487, 573, 577, 634, 656, 656, 732, 756, 799, 829, 833, 869, 915, 942, 953, 962, 1007, 1010, 1043, 1048, 1096, 1124, 1133, 1210, 1214, 1232, 1258, 1258, 1259, 1264, 1285, 1289, 1357, 1405, 1451, 1477, 1481, 1492, 1516, 1596, 1601, 1630, 1784, 3068, 3071, 3071, 3074, 3125, 3135, 3145, 3179, 3209, 3605, 3752
Zero-point energy: 122.6 kcal/mol
Entropy at 298.15 K (vibrations below 60 cm^-1 counted as 60): 446.9 J/(mol K)
Rotational constants (GHz): 1.446, 0.528, 0.411